Computed deprotonation enthalpy by substituent (isolated molecules, 298.15 K, machine-learned potential, ±0.6 kcal/mol):

substituent	molecule	product	deprotonation enthalpy (kcal/mol)
vinyl	C=Cc1cccc(NCC(=O)O)c1	C=Cc1cccc([N-]CC(=O)O)c1	342.2
benzyl	O=C(O)CNc1cccc(Cc2ccccc2)c1	O=C(O)C[N-]c1cccc(Cc2ccccc2)c1	342.5
H	O=C(O)CNc1ccccc1	O=C(O)C[N-]c1ccccc1	343.8
trifluoromethyl	O=C(O)CNc1cccc(C(F)(F)F)c1	O=C(O)C[N-]c1cccc(C(F)(F)F)c1	336.7
acetamido	CC(=O)Nc1cccc(NCC(=O)O)c1	CC(=O)Nc1cccc([N-]CC(=O)O)c1	341.9
acetyl	CC(=O)c1cccc(NCC(=O)O)c1	CC(=O)c1cccc([N-]CC(=O)O)c1	340.2
isopropyl	CC(C)c1cccc(NCC(=O)O)c1	CC(C)c1cccc([N-]CC(=O)O)c1	343.7
hydroxy	O=C(O)CNc1cccc(O)c1	O=C(O)C[N-]c1cccc(O)c1	342.3
phenyl	O=C(O)CNc1cccc(-c2ccccc2)c1	O=C(O)C[N-]c1cccc(-c2ccccc2)c1	341.5
mercapto	O=C(O)CNc1cccc(S)c1	O=C(O)C[N-]c1cccc(S)c1	340.4
methoxycarbonyl	COC(=O)c1cccc(NCC(=O)O)c1	COC(=O)c1cccc([N-]CC(=O)O)c1	340.0
ethyl	CCc1cccc(NCC(=O)O)c1	CCc1cccc([N-]CC(=O)O)c1	344.0
methoxy	COc1cccc(NCC(=O)O)c1	COc1cccc([N-]CC(=O)O)c1	343.3
nitro	O=C(O)CNc1cccc([N+](=O)[O-])c1	O=C(O)C[N-]c1cccc([N+](=O)[O-])c1	333.8
bromo	O=C(O)CNc1cccc(Br)c1	O=C(O)C[N-]c1cccc(Br)c1	338.1
carbamoyl	NC(=O)c1cccc(NCC(=O)O)c1	NC(=O)c1cccc([N-]CC(=O)O)c1	339.0
cyclopropyl	O=C(O)CNc1cccc(C2CC2)c1	O=C(O)C[N-]c1cccc(C2CC2)c1	343.6
aminomethyl	NCc1cccc(NCC(=O)O)c1	NCc1cccc([N-]CC(=O)O)c1	346.6
acetoxy	CC(=O)Oc1cccc(NCC(=O)O)c1	CC(=O)Oc1cccc([N-]CC(=O)O)c1	339.1
hydroxymethyl	O=C(O)CNc1cccc(CO)c1	O=C(O)C[N-]c1cccc(CO)c1	340.9
fluoro	O=C(O)CNc1cccc(F)c1	O=C(O)C[N-]c1cccc(F)c1	339.7
tert-butyl	CC(C)(C)c1cccc(NCC(=O)O)c1	CC(C)(C)c1cccc([N-]CC(=O)O)c1	343.9
methyl	Cc1cccc(NCC(=O)O)c1	Cc1cccc([N-]CC(=O)O)c1	344.1
carboxy	O=C(O)CNc1cccc(C(=O)O)c1	O=C(O)C[N-]c1cccc(C(=O)O)c1	339.0
formyl	O=Cc1cccc(NCC(=O)O)c1	O=Cc1cccc([N-]CC(=O)O)c1	338.2
cyano	N#Cc1cccc(NCC(=O)O)c1	N#Cc1cccc([N-]CC(=O)O)c1	333.7
dimethylamino	CN(C)c1cccc(NCC(=O)O)c1	CN(C)c1cccc([N-]CC(=O)O)c1	344.3
methylthio	CSc1cccc(NCC(=O)O)c1	CSc1cccc([N-]CC(=O)O)c1	341.5
ethynyl	C#Cc1cccc(NCC(=O)O)c1	C#Cc1cccc([N-]CC(=O)O)c1	340.3
chloro	O=C(O)CNc1cccc(Cl)c1	O=C(O)C[N-]c1cccc(Cl)c1	338.5
amino	Nc1cccc(NCC(=O)O)c1	Nc1cccc([N-]CC(=O)O)c1	344.6
methylsulfonyl	CS(=O)(=O)c1cccc(NCC(=O)O)c1	CS(=O)(=O)c1cccc([N-]CC(=O)O)c1	338.7